Molecules relaxed and distorted: computed positions (Å); atoms in the order of the SMILES, hydrogens last

C#CC[C@@H]1C(=O)NC(=O)[C@H]1CF

163.6 kJ/mol higher:
atom x y z
C1 -1.961 -0.309 -2.488
C2 -1.747 0.313 -1.487
C3 -1.605 1.025 -0.209
C4 -0.065 0.782 0.371
C5 0.956 1.453 -0.541
O6 0.819 2.498 -0.965
N7 1.846 0.429 -0.736
C8 1.631 -0.747 -0.163
O9 2.439 -1.705 -0.125
C10 0.228 -0.792 0.499
C11 0.211 -1.330 1.890
F12 1.041 -0.455 2.672
H13 -2.023 -0.696 -3.473
H14 -1.737 2.051 -0.173
H15 -2.338 0.638 0.633
H16 -0.039 1.281 1.298
H17 2.710 0.695 -1.250
H18 -0.406 -1.460 -0.125
H19 0.771 -2.251 1.824
H20 -0.711 -1.333 2.273

Relaxed:
atom x y z
C1 -1.925 -0.255 -2.487
C2 -1.797 0.319 -1.435
C3 -1.578 0.983 -0.153
C4 -0.167 0.739 0.384
C5 0.878 1.379 -0.520
O6 0.858 2.493 -0.974
N7 1.881 0.449 -0.722
C8 1.645 -0.782 -0.140
O9 2.396 -1.723 -0.157
C10 0.262 -0.725 0.497
C11 0.287 -1.283 1.899
F12 1.059 -0.459 2.706
H13 -2.052 -0.743 -3.422
H14 -1.725 2.057 -0.268
H15 -2.311 0.627 0.572
H16 -0.069 1.232 1.353
H17 2.714 0.650 -1.251
H18 -0.382 -1.362 -0.115
H19 0.737 -2.274 1.905
H20 -0.714 -1.321 2.327

N#Cc1ccc(C/C=C\B(O)O)cc1

Relaxed:
atom x y z
N1 -1.102 1.709 -5.118
C2 -0.696 1.305 -4.111
C3 -0.193 0.806 -2.865
C4 0.104 -0.553 -2.727
C5 0.587 -1.029 -1.519
C6 0.783 -0.172 -0.431
C7 1.322 -0.740 0.866
C8 1.157 0.150 2.070
C9 0.068 0.196 2.850
B10 -1.245 -0.635 2.664
O11 -1.934 -0.979 3.785
O12 -1.752 -1.025 1.457
C13 0.473 1.180 -0.581
C14 -0.007 1.671 -1.789
H15 -0.049 -1.222 -3.561
H16 0.811 -2.081 -1.413
H17 0.836 -1.701 1.045
H18 2.383 -0.957 0.724
H19 2.005 0.782 2.310
H20 0.113 0.856 3.710
H21 -2.734 -1.467 3.574
H22 -1.284 -0.668 0.701
H23 0.599 1.854 0.254
H24 -0.244 2.719 -1.898

149.6 kJ/mol higher:
atom x y z
N1 -1.103 1.705 -5.133
C2 -0.734 1.356 -4.097
C3 -0.231 0.769 -2.903
C4 0.017 -0.561 -2.745
C5 0.582 -0.992 -1.458
C6 0.699 -0.140 -0.416
C7 1.288 -0.742 0.882
C8 1.088 0.095 2.086
C9 0.106 0.203 2.850
B10 -1.251 -0.626 2.683
O11 -1.949 -0.940 3.797
O12 -1.697 -1.060 1.437
C13 0.466 1.242 -0.589
C14 0.024 1.651 -1.837
H15 0.016 -1.272 -3.601
H16 0.827 -2.106 -1.509
H17 0.800 -1.687 1.066
H18 2.412 -0.958 0.708
H19 2.058 0.855 2.344
H20 0.126 0.866 3.713
H21 -2.783 -1.458 3.604
H22 -1.245 -0.599 0.657
H23 0.640 1.900 0.256
H24 -0.238 2.619 -1.909

CC#CCN(C)C(=O)Cc1ccc(C)cc1

49.6 kJ/mol higher:
atom x y z
C1 -0.724 -2.137 2.104
C2 -0.997 -1.741 0.727
C3 -1.226 -1.366 -0.386
C4 -1.482 -0.868 -1.781
N5 -0.263 -0.961 -2.604
C6 0.147 -2.302 -2.943
C7 0.606 0.064 -2.642
O8 1.697 -0.087 -3.205
C9 0.236 1.389 -2.138
C10 0.358 1.452 -0.623
C11 -0.702 1.948 0.208
C12 -0.614 1.963 1.528
C13 0.536 1.432 2.201
C14 0.606 1.422 3.685
C15 1.587 0.933 1.396
C16 1.509 0.948 -0.011
H17 0.338 -2.224 2.260
H18 -1.051 -1.351 2.786
H19 -1.196 -3.074 2.352
H20 -2.223 -1.491 -2.237
H21 -1.839 0.108 -1.715
H22 0.968 -2.221 -3.668
H23 -0.647 -2.815 -3.443
H24 0.464 -2.869 -2.090
H25 -0.769 1.692 -2.438
H26 0.922 2.146 -2.599
H27 -1.585 2.343 -0.299
H28 -1.399 2.343 2.133
H29 1.687 1.412 4.018
H30 0.150 0.505 4.061
H31 0.109 2.235 4.135
H32 2.457 0.554 1.852
H33 2.315 0.576 -0.605

Relaxed:
atom x y z
C1 -0.707 -2.132 2.101
C2 -1.009 -1.741 0.729
C3 -1.244 -1.384 -0.399
C4 -1.471 -0.902 -1.766
N5 -0.280 -0.960 -2.597
C6 0.149 -2.292 -2.976
C7 0.624 0.062 -2.689
O8 1.723 -0.095 -3.200
C9 0.231 1.419 -2.129
C10 0.340 1.450 -0.622
C11 -0.689 1.955 0.166
C12 -0.590 1.954 1.553
C13 0.540 1.448 2.191
C14 0.631 1.411 3.690
C15 1.576 0.956 1.396
C16 1.481 0.957 0.011
H17 0.368 -2.243 2.234
H18 -1.056 -1.370 2.796
H19 -1.186 -3.076 2.355
H20 -2.242 -1.507 -2.247
H21 -1.845 0.118 -1.731
H22 0.970 -2.207 -3.678
H23 -0.686 -2.817 -3.439
H24 0.481 -2.858 -2.102
H25 -0.774 1.708 -2.437
H26 0.931 2.123 -2.575
H27 -1.582 2.347 -0.305
H28 -1.405 2.351 2.147
H29 1.668 1.423 4.021
H30 0.170 0.504 4.087
H31 0.120 2.262 4.137
H32 2.470 0.571 1.869
H33 2.292 0.564 -0.589